Cross cut from silicon, H34Si21, heated, 1.5 ps at each temperature, computed:

| temperature (K) | bonds left from before heating | pieces | outcome |
| --- | --- | --- | --- |
| 300 | 100% | 1 | holds its shape |
| 700 | 100% | 1 | holds its shape |
| 1100 | 100% | 1 | holds its shape |
| 1600 | 100% | 1 | holds its shape |
| 2200 | 100% | 1 | holds its shape |

Relaxed (Å):
Si -2.77 -0.07 -2.63
Si -1.42 -1.41 -3.97
Si -1.38 1.32 -6.65
Si -1.42 1.31 -1.32
Si -1.27 1.46 3.82
Si -0.07 -2.77 -2.63
Si -0.06 -0.06 -5.32
Si 0.01 0.02 -0.01
Si 0.06 0.06 5.13
Si 0.01 2.71 -7.91
Si -0.08 2.66 -2.68
Si 0.11 2.82 2.52
Si 1.33 -1.38 -6.65
Si 1.30 -1.41 -1.32
Si 1.46 -1.27 3.81
Si 1.38 1.38 -9.25
Si 1.29 1.30 -3.98
Si 1.43 1.43 1.19
Si 2.71 0.01 -7.91
Si 2.66 -0.08 -2.68
Si 2.82 0.11 2.52
H -3.66 0.75 -3.49
H -3.62 -0.91 -1.75
H -2.26 -2.26 -4.86
H -2.22 0.50 -7.56
H -2.28 2.12 -5.78
H -2.25 2.16 -0.43
H -2.11 0.64 2.92
H -2.16 2.27 4.68
H 0.75 -3.66 -3.49
H -0.91 -3.61 -1.75
H -0.79 -0.78 0.96
H 0.91 0.90 6.00
H -0.78 -0.79 6.00
H 0.85 3.51 -6.99
H -0.79 3.64 -8.75
H 0.73 3.57 -1.83
H -0.93 3.49 -3.57
H 0.96 3.65 3.41
H -0.69 3.72 1.66
H 0.51 -2.22 -7.55
H 2.12 -2.28 -5.78
H 2.15 -2.24 -0.43
H 0.63 -2.11 2.91
H 2.27 -2.16 4.66
H 0.52 0.51 -10.09
H 2.21 2.21 -10.14
H 2.13 2.14 -4.88
H 2.22 2.23 0.21
H 3.51 0.85 -6.99
H 3.65 -0.78 -8.74
H 3.56 0.74 -1.83
H 3.48 -0.92 -3.57
H 3.65 0.96 3.40
H 3.72 -0.69 1.66

* * *

Pretzel cut from lithium fluoride, Li23F23:

Root-mean-square spreads of the atoms along three axes (Å): as cut 7.5 × 4.6 × 0.0, relaxed 5.1 × 4.0 × 1.6

Energy released: 26.0 eV, ±2%